Computed heats of reaction (isolated molecules, 298.15 K, machine-learned potential, ±0.03 eV):

reaction                                                                       reaction enthalpy (eV)  ΔG (eV)
CP(C)c1cc[nH]c(=O)c1 + O[N+](=O)[O-] → CP(C)c1cc([N+](=O)[O-])[nH]c(=O)c1 + O  -1.200                  -1.137
CP(C)c1cc[nH]c(=O)c1 + O[N+](=O)[O-] → CP(C)c1cc(=O)[nH]cc1[N+](=O)[O-] + O    -1.166                  -1.075
CP(C)c1cc[nH]c(=O)c1 + ClCl → CP(CCl)c1cc[nH]c(=O)c1 + Cl                      -1.147                  -1.112
CP(C)c1cc[nH]c(=O)c1 + ClCl → CP(C)c1cc[nH]c(=O)c1Cl + Cl                      -1.153                  -1.120
CP(C)c1cc[nH]c(=O)c1 + ClCl → CP(C)c1cc(=O)[nH]cc1Cl + Cl                      -1.132                  -1.101